Electron affinities of radicals, computed (gas phase, 298.15 K, machine-learned potential, ±0.02 eV)

{"radical": "CC(C)C[N]S(=O)(=O)CC#N", "anion": "CC(C)C[N-]S(=O)(=O)CC#N", "electron_affinity_ev": 3.540}
{"radical": "CC(C)CNS(=O)(=O)[CH]C#N", "anion": "CC(C)CNS(=O)(=O)[CH-]C#N", "electron_affinity_ev": 3.117}
{"radical": "CC(C)C[N]S(=O)(=O)CC(=O)O", "anion": "CC(C)C[N-]S(=O)(=O)CC(=O)O", "electron_affinity_ev": 3.275}
{"radical": "CC(C)CNS(=O)(=O)[CH]C(=O)O", "anion": "CC(C)CNS(=O)(=O)[CH-]C(=O)O", "electron_affinity_ev": 3.266}
{"radical": "CC(C)CNS(=O)(=O)CC([O])=O", "anion": "CC(C)CNS(=O)(=O)CC(=O)[O-]", "electron_affinity_ev": 4.427}
{"radical": "CC(C)C[N]S(=O)(=O)CC(C)C", "anion": "CC(C)C[N-]S(=O)(=O)CC(C)C", "electron_affinity_ev": 2.965}
{"radical": "CC(C)[CH]S(=O)(=O)NCC(C)C", "anion": "CC(C)[CH-]S(=O)(=O)NCC(C)C", "electron_affinity_ev": 1.990}